## Isomers, computed (isolated molecules, 298.15 K, from a machine-learned potential, ±1.5 kJ/mol)

### C8H8N2

isomer: enthalpy above the lowest of these (kJ/mol)
Nc1ccc2cc[nH]c2c1: 0.0
CCc1ncccc1C#N: 40.2
CCc1ccncc1C#N: 44.1
C#CCc1ncccc1N: 181.7
C#Cc1cnccc1CN: 203.1
C#CCC[C@H](C#N)CC#N: 234.5
C#Cn1cnc2c1CCC2: 265.1
C#Cc1cc(CC=C)n[nH]1: 289.7

### C12H16ClF2N3O

C[C@]1(Cl)CCCCC[C@@H]1Oc1nncc(C(F)F)n1: 0.0
C[C@]1(Cl)CCCCC[C@H]1Oc1nncc(C(F)F)n1: 10.1